# Isomers, computed (gas phase, 298.15 K)

## C4H7F3N2 (±0.4 kcal/mol)

| isomer | ΔH relative to the lowest isomer listed (kcal/mol) |
| --- | --- |
| FC(F)(F)C1NCCN1 | 0.0 |
| NC/N=C/CC(F)(F)F | 0.8 |
| NC/C=N/CC(F)(F)F | 3.7 |
| FC(F)(F)N1CCCN1 | 13.9 |
| NC[C@@H]1C[N@@]1C(F)(F)F | 14.0 |
| NC[C@@H]1N[C@H]1C(F)(F)F | 14.2 |
| NC[N@@]1C[C@@H]1C(F)(F)F | 18.1 |
| NN[C@@H]1C[C@H]1C(F)(F)F | 30.8 |

## C8H19PSi (±0.2 kcal/mol)

| isomer | ΔH relative to the lowest isomer listed (kcal/mol) |
| --- | --- |
| C/C(=C/[Si](C)(C)C)P(C)C | 0.0 |
| C/C(=C\[Si](C)(C)C)P(C)C | 0.1 |

## C11H9Cl (±0.2 kcal/mol)

| isomer | ΔH relative to the lowest isomer listed (kcal/mol) |
| --- | --- |
| CC#C/C=C/c1ccc(Cl)cc1 | 0.0 |
| CC#C/C=C\c1ccc(Cl)cc1 | 0.2 |

## C5H11NO (±0.17 kcal/mol)

| isomer | ΔH relative to the lowest isomer listed (kcal/mol) |
| --- | --- |
| CC/N=C(\C)OC | 0.0 |
| CC/N=C(/C)OC | 4.3 |